Enthalpies of isomers of C9H9BrN2 (computed, isolated molecules, 298.15 K, machine-learned potential, ±2 kJ/mol)

| isomer | ΔH relative to the lowest isomer listed (kJ/mol) |
| --- | --- |
| CCc1nc2ccc(Br)cc2[nH]1 | 0 |
| NCc1cccc2cc(Br)[nH]c12 | 40 |
| N#Cc1ccc(C[C@@H](N)Br)cc1 | 43 |
| N#C[C@@](N)(CBr)c1ccccc1 | 77 |
| CN(C)c1ccc(C#N)cc1Br | 124 |
| C#Cc1cnc(N(C)C)cc1Br | 247 |